# Isomers (computed, isolated molecules, 298.15 K)

## C11H14N2O3 (±3 kJ/mol)

isomer	relative enthalpy (kJ/mol)
CC(=O)Nc1cccc(C(=O)NCCO)c1	0
CC(=O)NCOC(=O)c1cccc(CN)c1	4
COC(=O)c1cccc(C(=O)NCCN)c1	20
CN(C)CNC(=O)c1cccc(C(=O)O)c1	22
CC(=O)Oc1cccc(C(=O)NCCN)c1	22
CN(C)c1cccc(C(=O)NCC(=O)O)c1	24
CN(C)COC(=O)c1cccc(C(N)=O)c1	28
COC(=O)CNC(=O)c1cccc(CN)c1	32
COCNC(=O)c1cccc(NC(C)=O)c1	35
CN(C)c1cccc(C(=O)OCC(N)=O)c1	44
CC(C)c1cccc(C(=O)NC[N+](=O)[O-])c1	275
CC(C)CNC(=O)c1cccc([N+](=O)[O-])c1	280

## C8H10F2O (±0.9 kJ/mol)

isomer	relative enthalpy (kJ/mol)
C=C(C)[C@H](C=O)/C=C/C(F)F	0
C=C(C)[C@H](C=O)/C=C\C(F)F	6

## C13H11N3O3S (±1.3 kJ/mol)

isomer	relative enthalpy (kJ/mol)
O=[N+]([O-])[C@H]1Oc2ccccc2C[C@@H]1/C=C\c1cnsn1	0
O=[N+]([O-])[C@H]1Oc2ccccc2C[C@@H]1/C=C/c1cnsn1	0
O=[N+]([O-])[C@H]1Oc2ccccc2C[C@H]1/C=C\c1cnsn1	1
O=[N+]([O-])[C@H]1Oc2ccccc2C[C@H]1/C=C/c1cnsn1	2

## C14H20OS (±1.1 kJ/mol)

isomer	relative enthalpy (kJ/mol)
C=C[C@H](OC/C=C/C(C)(C)C)c1cccs1	0
C=C[C@H](OC/C=C\C(C)(C)C)c1cccs1	17

## C5H7NO4 (±1.9 kJ/mol)

isomer	relative enthalpy (kJ/mol)
O=C(O)C/C=N/C(=O)CO	0
COC(=O)/C=N/OC(C)=O	141

## C3H5FOS (±1.2 kJ/mol)

isomer	relative enthalpy (kJ/mol)
O=C(S)CCF	0
COC(=S)CF	74

## C11H11N3O2 (±1.1 kJ/mol)

isomer	relative enthalpy (kJ/mol)
OCCc1cnc(/C=N\O)c2ncccc12	0
OCCc1cnc(/C=N/O)c2ncccc12	10

## C9H14N2O (±2 kJ/mol)

isomer	relative enthalpy (kJ/mol)
CC(=O)c1nc(C(C)(C)C)c[nH]1	0
CC(=O)c1c[nH]c(C(C)(C)C)n1	7
CC(=O)c1cc(C(C)(C)C)[nH]n1	63
COc1cccc(N(C)C)c1N	124
COc1ccc(N)c(N(C)C)c1	131
CC(C)(C)c1cc([C@H]2CO2)[nH]n1	196
COCc1cc(C2CCC2)[nH]n1	230
CN(C)c1cc(C2CCC2)no1	290